Calculated deprotonation enthalpies (isolated molecules, 298.15 K, from a machine-learned potential, ±1.9 kJ/mol)

CSc1ccncc1S:

ion formed	atom	deprotonation enthalpy (kJ/mol)
CSc1ccncc1[S-]	S	1386.1

C#CC(Cl)CC:

ion formed	atom	deprotonation enthalpy (kJ/mol)
[C-]#CC(Cl)CC	C	1543.3